**Conformers (computed, isolated molecules, atoms numbered as in the SMILES, hydrogens last, ±0.4 kJ/mol)**

CC(C)[C@@H]1C[C@@H]2CC[C@@H]2N1

conformer,shape,energy above the lowest (kJ/mol)
1,C1-C2-C4-C5 -61°,0.0
2,C1-C2-C4-C5 62°,3.8
3,C1-C2-C4-C5 179°,4.3
4,C1-C2-C4-C5 -59°,8.1
5,C1-C2-C4-C5 -173°,11.4

CC(C)[C@@H]1C[C@H]2CC[C@H]2N1

conformer,shape,energy above the lowest (kJ/mol)
1,C1-C2-C4-C5 -61°,0.0
2,C1-C2-C4-C5 59°,4.3
3,C1-C2-C4-C5 164°,13.9
4,C1-C2-C4-C5 -73°,16.1

C=C(C)CC(=N)C(C)=O

conformer,shape,energy above the lowest (kJ/mol)
1,C1-C2-C4-C5 102°; C2-C4-C5-N6 -19°; C4-C5-C7-C8 177°,0.0
2,C1-C2-C4-C5 103°; C2-C4-C5-N6 96°; C4-C5-C7-C8 167°,5.5
3,C1-C2-C4-C5 19°; C2-C4-C5-N6 -99°; C4-C5-C7-C8 -171°,6.1

C=C[C@@H]1CCC[C@@H](C#N)N1

conformer,shape,energy above the lowest (kJ/mol)
1,C1-C2-C3-C4 -118°; C2 on C3 equatorial; C8 on C7 axial,0.0
2,C1-C2-C3-C4 111°; C2 on C3 equatorial; C8 on C7 axial,2.1

CC(C)(C)c1cnc(C(=O)[C@@H]2O[C@@H]2S(=O)(=O)[C@@H](C=O)CN)[nH]1

conformer,shape,energy above the lowest (kJ/mol)
1,C1-C2-C5-C6 5°; N7-C8-C9-O10 -174°; C8-C9-C11-O12 160°; O12-C13-S14-O15 64°; C13-S14-C17-C18 -72°; hydrogen bond N21-H···N7 2.24 Å,0.0
2,C1-C2-C5-C6 -5°; N7-C8-C9-O10 -176°; C8-C9-C11-O12 180°; O12-C13-S14-O15 -98°; C13-S14-C17-C18 57°; hydrogen bond N21-H···O15 2.29 Å,8.2
3,C1-C2-C5-C6 2°; N7-C8-C9-O10 -178°; C8-C9-C11-O12 148°; O12-C13-S14-O15 80°; C13-S14-C17-C18 154°,10.1
4,C1-C2-C5-C6 2°; N7-C8-C9-O10 -174°; C8-C9-C11-O12 170°; O12-C13-S14-O15 -80°; C13-S14-C17-C18 149°,13.8
5,C1-C2-C5-C6 -3°; N7-C8-C9-O10 -176°; C8-C9-C11-O12 -175°; O12-C13-S14-O15 -114°; C13-S14-C17-C18 103°,14.3

CC(C)(C)c1cnc(C(=O)[C@@H]2O[C@H]2S(=O)(=O)[C@@H](C=O)CN)[nH]1

conformer,shape,energy above the lowest (kJ/mol)
1,C1-C2-C5-C6 -125°; N7-C8-C9-O10 -180°; C8-C9-C11-O12 -153°; O12-C13-S14-O15 54°; C13-S14-C17-C18 158°,0.0
2,C1-C2-C5-C6 120°; N7-C8-C9-O10 -179°; C8-C9-C11-O12 -148°; O12-C13-S14-O15 -179°; C13-S14-C17-C18 86°,3.2
3,C1-C2-C5-C6 -5°; N7-C8-C9-O10 -180°; C8-C9-C11-O12 -152°; O12-C13-S14-O15 -179°; C13-S14-C17-C18 85°,3.4
4,C1-C2-C5-C6 -3°; N7-C8-C9-O10 -173°; C8-C9-C11-O12 44°; O12-C13-S14-O15 179°; C13-S14-C17-C18 63°,4.9
5,C1-C2-C5-C6 118°; N7-C8-C9-O10 -179°; C8-C9-C11-O12 -149°; O12-C13-S14-O15 37°; C13-S14-C17-C18 -66°; hydrogen bond N21-H···O15 2.23 Å,6.5